## Conformers of CNc1ccc(OC)cc1C(=O)O, calculated (gas phase, atoms numbered as in the SMILES, hydrogens last, ±0.004 eV)

conformer: shape, relative energy (eV)
- 1: C1-N2-C3-C4 3°; C5-C6-O7-C8 -180°; C9-C10-C11-O12 180°; C10-C11-O13-H24 180°; hydrogen bond N2-H···O12 1.89 Å, 0.000
- 2: C1-N2-C3-C4 8°; C5-C6-O7-C8 1°; C9-C10-C11-O12 -179°; C10-C11-O13-H24 -180°; hydrogen bond N2-H···O12 1.90 Å, 0.045
- 3: C1-N2-C3-C4 -11°; C5-C6-O7-C8 179°; C9-C10-C11-O12 -3°; C10-C11-O13-H24 -180°, 0.138
- 4: C1-N2-C3-C4 -84°; C5-C6-O7-C8 180°; C9-C10-C11-O12 9°; C10-C11-O13-H24 -2°, 0.185